Electron affinities of radicals, computed (gas phase, 298.15 K, machine-learned potential, ±2 kJ/mol)

radical: anion | electron affinity (kJ/mol)
- C1=N[N]C2=C1C1CCCCCC1C2: c1n[n-]c2c1C1CCCCCC1C2 | 265.9
- C1=N[N]C2=C1CC2: c1n[n-]c2c1CC2 | 268.4
- C1=N[N]C2=C1CCC1CCNCC21: c1n[n-]c2c1CCC1CCNCC21 | 269.7
- c1n[nH]c2c1CCC1CC[N]CC21: c1n[nH]c2c1CCC1CC[N-]CC21 | 115.4
- C1=N[N]C2=C1CCCO2: c1n[n-]c2c1CCCO2 | 237.7
- C1=N[N]C2=C1CNCS2: c1n[n-]c2c1CNCS2 | 262.7
- C1=N[N]C2=C1CSCN2: c1n[n-]c2c1CSCN2 | 225.7
- c1n[nH]c2c1CSC[N]2: c1n[nH]c2c1CSC[N-]2 | 179.8
- C1=N[N]C2=C1OCC2: c1n[n-]c2c1OCC2 | 227.8
- C1=N[N]C=C1OC1CCCC2CNCNC21: c1n[n-]cc1OC1CCCC2CNCNC21 | 228.6
- c1n[nH]cc1OC1CCCC2C[N]CNC21: c1n[nH]cc1OC1CCCC2C[N-]CNC21 | 126.9
- c1n[nH]cc1OC1CCCC2CNC[N]C21: c1n[nH]cc1OC1CCCC2CNC[N-]C21 | 145.6